# Geometry (calculated, gas phase, Å, at the energy minimum)

26
C8H14O4
H 2.216 -0.077 -0.138
O 1.319 1.961 -1.214
C 1.671 -1.463 -1.699
H 2.197 0.141 -2.667
H -1.804 1.708 -1.526
H 0.466 1.024 1.464
H 0.912 -2.224 -1.879
O -1.588 0.980 3.465
H -1.655 -1.185 1.303
H -0.721 2.745 -2.496
O 1.599 -0.595 -2.820
C -1.437 -0.164 3.128
H -0.691 -0.537 -0.884
H -0.085 -1.358 2.042
H -2.155 -0.826 4.719
H -0.977 1.036 -2.927
H -1.157 1.254 0.866
C -0.359 0.516 0.963
C 0.106 0.059 -0.427
H 2.642 -1.964 -1.658
H 1.349 -1.507 0.404
O -1.787 -1.205 3.912
C 0.289 1.320 -1.262
C 1.395 -0.753 -0.384
C -0.880 1.746 -2.104
C -0.866 -0.632 1.818
SMILES: CC(=O)[C@@H](CCO)CCC(=O)O